# Bond strengths of CC(C)(C)C1CCCCC1F (computed, gas phase, 298.15 K, from a machine-learned potential, ±0.5 kcal/mol)

bond  radicals formed                               bond dissociation enthalpy (kcal/mol)
C-C   tert-butyl radical (C[C](C)C) + FC1[CH]CCCC1  83.3
C-C   methyl radical ([CH3]) + C[C](C)C1CCCCC1F     84.4
C-H   CC(C)(C)[C]1CCCCC1F + hydrogen atom ([H])     96.5
C-H   CC(C)(C)C1CCCC[C]1F + hydrogen atom ([H])     98.3
C-H   CC(C)(C)C1[CH]CCCC1F + hydrogen atom ([H])    98.9
C-H   CC(C)(C)C1C[CH]CCC1F + hydrogen atom ([H])    99.3
C-H   CC(C)(C)C1CC[CH]CC1F + hydrogen atom ([H])    99.4
C-H   CC(C)(C)C1CCC[CH]C1F + hydrogen atom ([H])    99.9
C-H   [CH2]C(C)(C)C1CCCCC1F + hydrogen atom ([H])   101.9
C-F   CC(C)(C)C1[CH]CCCC1 + fluorine atom ([F])     114.0